Geometry and vibrations (calculated, isolated molecules, Å, at the energy minimum)

CC(C)(C)CCCCCO, C9H20O:

30
CC(C)(C)CCCCCO
H 1.555 0.544 -0.499
H -0.798 -0.029 -1.137
H 1.129 0.387 1.193
C 0.090 -1.737 -0.192
H -1.830 -2.640 0.174
H 2.424 2.781 -0.074
H -1.370 -4.794 -0.952
C -1.021 -2.710 -0.557
C -0.553 -4.146 -0.622
H -0.277 3.728 -1.089
H -0.912 3.496 1.383
C -0.718 2.426 1.298
C -0.387 -0.291 -0.158
C 1.624 2.942 0.651
H 0.645 2.445 -1.876
H 0.502 -2.013 0.780
H -1.656 1.939 1.030
C -0.104 2.651 -1.109
H -1.444 -2.443 -1.530
H 0.189 -5.435 0.640
H -0.414 2.059 2.280
H 0.266 -4.236 -1.344
C 0.370 2.164 0.259
H 0.906 -1.834 -0.916
O -0.112 -4.527 0.676
H 1.988 2.625 1.630
H -1.036 2.171 -1.407
H -1.208 -0.207 0.558
H 1.419 4.013 0.697
C 0.733 0.672 0.213

Vibrational wavenumbers, cm⁻¹: 26, 53, 84, 105, 121, 156, 215, 235, 259, 268, 279, 281, 336, 338, 370, 411, 447, 472, 537, 738, 760, 778, 877, 901, 941, 950, 953, 959, 974, 1027, 1035, 1071, 1077, 1095, 1116, 1129, 1159, 1222, 1247, 1259, 1284, 1293, 1298, 1325, 1338, 1351, 1354, 1400, 1402, 1402, 1416, 1429, 1456, 1480, 1483, 1487, 1493, 1494, 1497, 1513, 1514, 1515, 1525, 1527, 2998, 3000, 3016, 3020, 3024, 3024, 3027, 3030, 3038, 3043, 3063, 3072, 3092, 3096, 3096, 3099, 3102, 3107, 3111, 3862
Zero-point energy: 175.1 kcal/mol
Entropy at 298.15 K (vibrations below 60 cm^-1 counted as 60): 471.8 J/(mol K)
Rotational constants (GHz): 3.145, 0.414, 0.405

CN(C)C(=O)CC(=O)CN, C6H12N2O2:

22
CN(C)C(=O)CC(=O)CN
C 0.583 1.182 -0.154
H -1.435 1.645 1.644
C -1.977 1.555 -0.317
H 0.604 2.014 0.545
N 0.937 -1.233 0.152
O -0.047 -0.031 1.801
N -1.811 2.270 0.940
H -2.587 2.138 -1.004
C 1.520 -1.354 -1.172
H 0.516 -2.212 1.928
H 1.947 -2.821 1.063
H 1.460 1.200 -0.792
C -0.657 1.297 -1.022
H 1.169 -0.571 -1.833
H -2.709 2.597 1.268
H 0.324 -3.208 0.468
C 0.930 -2.441 0.952
H -2.455 0.571 -0.216
C 0.476 -0.080 0.692
O -0.608 1.127 -2.220
H 1.210 -2.308 -1.596
H 2.611 -1.339 -1.127

Vibrational wavenumbers, cm⁻¹: 41, 71, 84, 103, 124, 130, 175, 226, 241, 344, 354, 416, 446, 479, 502, 565, 606, 695, 774, 794, 907, 966, 979, 1022, 1080, 1092, 1116, 1134, 1176, 1179, 1214, 1270, 1290, 1308, 1325, 1417, 1437, 1450, 1478, 1485, 1488, 1507, 1515, 1526, 1553, 1663, 1708, 1766, 2972, 3027, 3034, 3093, 3099, 3102, 3109, 3164, 3174, 3179, 3484, 3593
Zero-point energy: 117.6 kcal/mol
Entropy at 298.15 K (vibrations below 60 cm^-1 counted as 60): 446.1 J/(mol K)
Rotational constants (GHz): 2.003, 0.979, 0.741

N#C[C@@H](CC(=O)O)Cc1ccc(C(F)(F)F)cc1, C12H10F3NO2:

28
N#C[C@@H](CC(=O)O)Cc1ccc(C(F)(F)F)cc1
C 0.470 -1.369 -1.962
N -2.693 -0.298 -2.766
O 2.762 -1.832 -1.734
C -1.527 0.824 0.437
C -1.110 2.058 0.920
H 1.123 -1.055 1.386
F 1.321 4.132 1.107
C 1.535 -2.284 -1.426
C 0.500 -0.180 1.246
C 0.924 1.050 1.734
H -0.570 -2.434 0.504
H -2.198 -1.821 0.241
H -2.482 0.743 -0.064
H 3.392 -2.475 -1.385
H 0.530 -1.400 -3.050
H 1.869 1.137 2.249
F 1.369 3.402 3.129
O 1.346 -3.302 -0.812
C -1.144 -1.640 0.033
C 0.593 3.507 2.044
H -1.108 -2.807 -1.765
C 0.116 2.168 1.566
F -0.420 4.320 2.354
H 0.708 -0.346 -1.669
C -0.930 -1.766 -1.493
H -1.738 2.928 0.801
C -0.724 -0.307 0.589
C -1.916 -0.953 -2.214

Vibrational wavenumbers, cm⁻¹: 8, 18, 37, 48, 56, 90, 131, 136, 143, 208, 240, 264, 298, 350, 357, 413, 417, 420, 425, 508, 515, 553, 583, 585, 604, 638, 645, 649, 679, 746, 776, 808, 849, 862, 866, 895, 936, 978, 986, 997, 1038, 1046, 1091, 1110, 1133, 1172, 1178, 1199, 1208, 1210, 1231, 1242, 1285, 1320, 1335, 1349, 1359, 1363, 1383, 1439, 1451, 1465, 1501, 1561, 1629, 1670, 1813, 2291, 3066, 3068, 3076, 3114, 3130, 3175, 3192, 3211, 3214, 3770
Zero-point energy: 128.4 kcal/mol
Entropy at 298.15 K (vibrations below 60 cm^-1 counted as 60): 547.5 J/(mol K)
Rotational constants (GHz): 0.683, 0.221, 0.190

C=C/C=C/[C@@H](OC=C)C(C)(C)C, C11H18O:

30
C=C/C=C/[C@@H](OC=C)C(C)(C)C
H -1.602 0.291 -2.657
C 0.250 -2.246 -1.215
O 1.292 0.432 -1.412
H 0.171 0.703 5.326
C 1.545 2.700 -0.595
H -0.971 1.608 4.189
H -0.115 -0.452 -3.255
C 0.148 0.201 -0.586
H 1.227 -0.388 3.416
C -0.997 -0.617 -2.641
C -1.885 -1.234 -0.402
H -2.509 -0.339 -0.365
C 0.414 0.313 3.263
C 0.582 -0.025 0.829
C -0.613 -0.986 -1.209
H -1.661 -1.534 0.621
H -0.508 1.078 -0.634
C 1.875 1.653 -1.353
H 2.702 1.698 -2.048
H -0.809 1.256 1.738
C -0.159 0.905 4.318
H 1.411 -0.710 0.972
H 0.486 -2.570 -0.201
C 0.009 0.556 1.890
H 0.750 2.688 0.131
H -2.467 -2.028 -0.871
H -0.288 -3.058 -1.705
H 2.124 3.604 -0.705
H 1.182 -2.078 -1.752
H -1.585 -1.421 -3.087

Vibrational wavenumbers, cm⁻¹: 40, 52, 76, 124, 142, 157, 168, 203, 227, 257, 265, 271, 292, 312, 347, 375, 394, 432, 472, 517, 596, 606, 659, 708, 791, 830, 870, 924, 938, 950, 955, 958, 965, 970, 978, 991, 1026, 1034, 1049, 1063, 1133, 1186, 1232, 1235, 1266, 1274, 1295, 1315, 1324, 1348, 1369, 1370, 1400, 1402, 1429, 1448, 1459, 1485, 1494, 1496, 1510, 1511, 1529, 1651, 1678, 1708, 3010, 3027, 3031, 3036, 3098, 3102, 3106, 3119, 3124, 3130, 3131, 3148, 3155, 3160, 3182, 3200, 3246, 3278
Zero-point energy: 165.6 kcal/mol
Entropy at 298.15 K (vibrations below 60 cm^-1 counted as 60): 491.3 J/(mol K)
Rotational constants (GHz): 1.099, 0.633, 0.463

C=C/C=C\[C@@H](OC=C)C(C)(C)C, C11H18O:

30
C=C/C=C\[C@@H](OC=C)C(C)(C)C
H -2.176 -0.617 1.524
C 0.424 -1.057 0.677
C -1.268 -2.192 -0.760
C -1.783 -3.333 -1.235
H 2.433 1.576 0.993
C 2.394 1.131 -0.000
H -1.361 -4.291 -0.960
H 1.562 0.984 -2.603
H -2.630 -3.333 -1.904
C 0.022 0.365 0.420
O 0.030 1.083 1.657
C -0.138 -2.157 0.154
H 0.267 -3.122 0.436
C 0.932 0.435 -1.902
H 1.253 -1.174 1.366
H -1.712 -1.252 -1.065
H 0.489 3.082 0.263
H 1.296 -0.590 -1.846
C -2.045 0.049 2.362
H -0.899 1.502 3.377
H -2.787 0.035 3.145
H -0.987 0.417 0.001
C -1.006 0.874 2.504
H 3.032 1.716 -0.664
H -0.081 0.414 -2.310
H 1.079 3.093 -1.404
C 0.965 1.119 -0.538
H -0.569 2.565 -1.055
H 2.806 0.123 0.055
C 0.459 2.553 -0.688

Vibrational wavenumbers, cm⁻¹: 38, 55, 86, 127, 133, 166, 197, 210, 229, 260, 269, 276, 302, 325, 353, 374, 401, 461, 479, 524, 592, 645, 681, 710, 785, 828, 834, 914, 930, 945, 954, 956, 964, 966, 987, 991, 1024, 1029, 1042, 1062, 1083, 1179, 1231, 1236, 1265, 1271, 1294, 1317, 1347, 1356, 1372, 1399, 1402, 1405, 1428, 1449, 1475, 1485, 1494, 1496, 1510, 1511, 1528, 1640, 1677, 1701, 3027, 3029, 3032, 3036, 3098, 3102, 3107, 3118, 3123, 3130, 3146, 3148, 3169, 3173, 3178, 3198, 3244, 3274
Zero-point energy: 165.8 kcal/mol
Entropy at 298.15 K (vibrations below 60 cm^-1 counted as 60): 485.9 J/(mol K)
Rotational constants (GHz): 1.059, 0.733, 0.524